Enthalpies of isomers (computed, isolated molecules, 298.15 K)

C11H13NO2 (±3 kJ/mol)

isomer: relative enthalpy (kJ/mol)
- COCC[C@](O)(C#N)c1ccccc1: 22
- COc1ccc(C[C@H](O)CC#N)cc1: 0

C13H27N5O2S (±1.3 kJ/mol)

- CS[C@]1([C@@H](O)[C@H]2C[C@@H]3C[C@](N)(O)[C@]3(N)N2C)CC[C@H]1NN: 12
- CS[C@]1([C@H](O)[C@@H]2C[C@@H]3C[C@@](N)(O)[C@]3(N)N2C)CC[C@@H]1NN: 0

C7H8BClN6O6S (±1.3 kJ/mol)

- O/N=C\c1[nH]ncc1O[C@](S)(OB(O)O)n1nnc(O)c1Cl: 0
- O/N=C/c1[nH]ncc1O[C@](S)(OB(O)O)n1nnc(O)c1Cl: 10

C7H9F3O3 (±1 kJ/mol)

- O=C(O)[C@H]1CC[C@H](OC(F)(F)F)C1: 0
- O=C(O)[C@H]1CC[C@@H](OC(F)(F)F)C1: 4

C10H10BClO2 (±1 kJ/mol)

- C=C(/C=C\B(O)O)c1ccc(Cl)cc1: 9
- C=C(/C=C/B(O)O)c1ccc(Cl)cc1: 0

C18H28BrN3O (±1.4 kJ/mol)

- OC[C@H](C[C@@H]1[C@H]2NCCC[C@H]2CC[C@H]1Br)N1CCc2[nH]ccc21: 1
- OC[C@H](C[C@H]1[C@@H]2NCCC[C@@H]2CC[C@@H]1Br)N1CCc2[nH]ccc21: 6
- OC[C@H](C[C@H]1[C@@H]2NCCC[C@H]2CC[C@H]1Br)N1CCc2[nH]ccc21: 4
- OC[C@H](C[C@H]1[C@H]2NCCC[C@@H]2CC[C@H]1Br)N1CCc2[nH]ccc21: 0